Heats of reaction (calculated, gas phase, 298.15 K, from a machine-learned potential, ±0.4 kcal/mol)

| reaction | type | ΔH (kcal/mol) |
| --- | --- | --- |
| formamide (NC=O) + water (O) = ammonia (N) + formic acid (O=CO) | hydrolysis of the C(=O)-N bond | 1.7 |
| formamide (NC=O) + hydrogen peroxide (OO) = NC(=O)O + water (O) | oxidation of the C(=O)-H group with hydrogen peroxide | -84.0 |